## Conformers of CP(C)[C@H]1CCC=C[C@H]1CCO (calculated, isolated molecules, atoms numbered as in the SMILES, hydrogens last, ±0.004 eV)

conformer	shape	ΔE (eV)
1	C1-P2-C4-C5 176°; C8-C9-C10-C11 -58°; C9-C10-C11-O12 -58°; C10-C11-O12-H31 -178°	0.000
2	C1-P2-C4-C5 74°; C8-C9-C10-C11 -64°; C9-C10-C11-O12 -60°; C10-C11-O12-H31 -68°	0.020
3	C1-P2-C4-C5 76°; C8-C9-C10-C11 -61°; C9-C10-C11-O12 -178°; C10-C11-O12-H31 56°	0.044
4	C1-P2-C4-C5 70°; C8-C9-C10-C11 -149°; C9-C10-C11-O12 56°; C10-C11-O12-H31 174°	0.054
5	C1-P2-C4-C5 69°; C8-C9-C10-C11 -51°; C9-C10-C11-O12 -55°; C10-C11-O12-H31 -177°	0.059